Conformers, calculated (gas phase, atoms numbered as in the SMILES, hydrogens last, ±0.1 kcal/mol)

C=Cc1cc2c(s1)CCCC[C@@H]2/C=N/O

conformer: shape | relative energy (kcal/mol)
- 1: C1-C2-C3-C4 -178°; C11-C12-C13-N14 120°; C13-N14-O15-H30 -180° | 0.00
- 2: C1-C2-C3-C4 -180°; C11-C12-C13-N14 -7°; C13-N14-O15-H30 -180° | 0.36
- 3: C1-C2-C3-C4 180°; C11-C12-C13-N14 113°; C13-N14-O15-H30 -179° | 1.11
- 4: C1-C2-C3-C4 0°; C11-C12-C13-N14 -7°; C13-N14-O15-H30 -179° | 1.51
- 5: C1-C2-C3-C4 -180°; C11-C12-C13-N14 114°; C13-N14-O15-H30 180° | 1.73

C=Cc1cc2c(s1)CCCC[C@@H]2/C=N\O

- 1: C1-C2-C3-C4 -179°; C11-C12-C13-N14 78°; C13-N14-O15-H30 177° | 0.00
- 2: C1-C2-C3-C4 180°; C11-C12-C13-N14 153°; C13-N14-O15-H30 -179° | 0.57
- 3: C1-C2-C3-C4 179°; C11-C12-C13-N14 75°; C13-N14-O15-H30 178° | 1.34
- 4: C1-C2-C3-C4 0°; C11-C12-C13-N14 152°; C13-N14-O15-H30 -179° | 1.75
- 5: C1-C2-C3-C4 -179°; C11-C12-C13-N14 113°; C13-N14-O15-H30 180° | 2.10

C=Cc1cc2cc(C(C)=O)cc(N)c2o1

- 1: C1-C2-C3-C4 179°; C6-C7-C8-C9 0°; C11-C12-N13-H25 26° | 0.00
- 2: C1-C2-C3-C4 179°; C6-C7-C8-C9 -177°; C11-C12-N13-H25 159° | 0.73
- 3: C1-C2-C3-C4 3°; C6-C7-C8-C9 2°; C11-C12-N13-H25 -158° | 1.62
- 4: C1-C2-C3-C4 1°; C6-C7-C8-C9 177°; C11-C12-N13-H25 -29° | 2.37

C=Cc1cc2cc(OC(=O)c3cnccn3)cnc2nn1

- 1: C1-C2-C3-C4 180°; C6-C7-O8-C9 34°; C7-O8-C9-O10 -1°; O8-C9-C11-C12 179° | 0.00
- 2: C1-C2-C3-C4 -178°; C6-C7-O8-C9 124°; C7-O8-C9-O10 -2°; O8-C9-C11-C12 -178° | 0.35
- 3: C1-C2-C3-C4 -10°; C6-C7-O8-C9 31°; C7-O8-C9-O10 0°; O8-C9-C11-C12 179° | 0.69
- 4: C1-C2-C3-C4 -6°; C6-C7-O8-C9 -123°; C7-O8-C9-O10 2°; O8-C9-C11-C12 178° | 1.04

C=Cc1cc2ccc(C(=O)CC(C)(C)C)cc2cc1N(C)C

- 1: C1-C2-C3-C4 -34°; C7-C8-C9-O10 0°; C8-C9-C11-C12 179°; C9-C11-C12-C13 -61°; C18-C19-N20-C21 113° | 0.00
- 2: C1-C2-C3-C4 -34°; C7-C8-C9-O10 0°; C8-C9-C11-C12 100°; C9-C11-C12-C13 -177°; C18-C19-N20-C21 113° | 0.05
- 3: C1-C2-C3-C4 34°; C7-C8-C9-O10 -179°; C8-C9-C11-C12 -177°; C9-C11-C12-C13 -62°; C18-C19-N20-C21 -113° | 0.40
- 4: C1-C2-C3-C4 -35°; C7-C8-C9-O10 175°; C8-C9-C11-C12 -97°; C9-C11-C12-C13 59°; C18-C19-N20-C21 113° | 0.62

C=Cc1cc2ccc(C)c(Cl)c2cc1N(C[C@@H](C)F)NC(=O)O

- 1: C1-C2-C3-C4 38°; C13-C14-N15-C16 20°; C14-N15-C16-C17 162°; N15-C16-C17-C18 178°; C14-N15-N20-C21 61° | 0.00
- 2: C1-C2-C3-C4 -35°; C13-C14-N15-C16 -18°; C14-N15-C16-C17 -152°; N15-C16-C17-C18 176°; C14-N15-N20-C21 -75° | 0.82
- 3: C1-C2-C3-C4 37°; C13-C14-N15-C16 -122°; C14-N15-C16-C17 71°; N15-C16-C17-C18 -65°; C14-N15-N20-C21 115° | 1.52
- 4: C1-C2-C3-C4 36°; C13-C14-N15-C16 -110°; C14-N15-C16-C17 -159°; N15-C16-C17-C18 170°; C14-N15-N20-C21 127° | 2.57
- 5: C1-C2-C3-C4 35°; C13-C14-N15-C16 18°; C14-N15-C16-C17 154°; N15-C16-C17-C18 -51°; C14-N15-N20-C21 77° | 2.76